Electron affinities of radicals, computed (isolated molecules, 298.15 K, ±2 kJ/mol)

| radical | anion | electron affinity (kJ/mol) |
| --- | --- | --- |
| COc1ccc2c([O])c[nH]c2c1 | COc1ccc2c([O-])c[nH]c2c1 | 145 |
| COc1ccc2c(c1)[N]C=C2N(C)C | COc1ccc2c(N(C)C)c[n-]c2c1 | 179 |
| COC1=C[N]c2cc(OC)ccc21 | COc1ccc2c(OC)c[n-]c2c1 | 193 |